**Reaction thermochemistry (calculated, isolated molecules, 298.15 K, ±2 to 5 kJ/mol)**

reaction: reaction enthalpy (kJ/mol); Gibbs energy of reaction (kJ/mol)
CC(C)(C)C(C)(C)CC#N + methane (C) -> CC(C)(C)CC#N + isobutane (CC(C)C): -4.4; -16.2
CC(C)(C)C(C)(C)CC#N + chlorine (ClCl) -> CC(C)(CCl)C(C)(C)CC#N + hydrogen chloride (Cl): -113.8; -111.1
CS(=O)(=O)c1cccc(C=CC#N)c1 + hydrogen ([H][H]) -> CS(=O)(=O)c1cccc(CCC#N)c1: -116.3; -80.0
CS(=O)(=O)c1cccc(C=CC#N)c1 + 1,3-butadiene (C=CC=C) -> CS(=O)(=O)c1cccc(C2CC=CCC2C#N)c1: -159.3; -96.6
NCC1CCCC1OO -> NCC1CCCC1=O + water (O): -255.1; -303.9
NCC1CCCC1OO + chlorine (ClCl) -> NC(Cl)C1CCCC1OO + hydrogen chloride (Cl): -137.1; -132.7
COC(C(=O)O)C(=O)O + methanol (CO) -> COC(=O)C(OC)C(=O)O + water (O): -14.9; -13.7
COC(C(=O)O)C(=O)O + methane (C) -> acetic acid (CC(=O)O) + COCC(=O)O: 3.2; -13.2
COC[Si](C)(CCC(C#N)=Nc1nnsn1)c1snnc1C#N + methane (C) -> CCC[Si](C)(COC)c1snnc1C#N + N#CC=Nc1nnsn1: 51.5; 27.7
COC[Si](C)(CCC(C#N)=Nc1nnsn1)c1snnc1C#N + water (O) -> COC[Si](C)(CCC(C#N)=Nc1nnsn1)c1snnc1C(N)=O: -111.1; -63.0
C#CC1=CC1c1ccc(F)cc1 + nitric acid (O[N+](=O)[O-]) -> C#CC1=CC1c1ccc(F)c([N+](=O)[O-])c1 + water (O): -98.9; -92.6
C#CC1=CC1c1ccc(F)cc1 + hydrogen ([H][H]) -> C#CC1CC1c1ccc(F)cc1: -208.3; -170.3
FC(F)(F)c1cccc(NCCl)c1 + chlorine (ClCl) -> FC(F)(F)c1cccc(NC(Cl)Cl)c1 + hydrogen chloride (Cl): -105.1; -102.8
FC(F)(F)c1cccc(NCCl)c1 + water (O) -> OCNc1cccc(C(F)(F)F)c1 + hydrogen chloride (Cl): 17.0; 18.2
C=C([SiH3])COC=CN + hydrogen chloride (Cl) -> C=C([SiH3])COC(Cl)CN: -58.2; -13.8
C=C([SiH3])COC=CN + hydrogen ([H][H]) -> CC([SiH3])COC=CN: -121.6; -86.9